## Conformers (computed, gas phase, atoms numbered as in the SMILES, hydrogens last, ±0.1 kcal/mol)

### NCC#CBr

| conformer | shape | relative energy (kcal/mol) |
| --- | --- | --- |
| 1 | H6-N1-C2-C3 -58° | 0.00 |
| 2 | H6-N1-C2-C3 60° | 1.54 |

### NCC#CC1CCC1

| conformer | shape | relative energy (kcal/mol) |
| --- | --- | --- |
| 1 | H9-N1-C2-C3 58° | 0.00 |
| 2 | H9-N1-C2-C3 -58° | 0.92 |
| 3 | H9-N1-C2-C3 -58° | 1.44 |
| 4 | H9-N1-C2-C3 174° | 1.48 |
| 5 | H9-N1-C2-C3 -174° | 2.30 |

### NCC#C[C@H]1CO1

| conformer | shape | relative energy (kcal/mol) |
| --- | --- | --- |
| 1 | H8-N1-C2-C3 -58° | 0.00 |
| 2 | H8-N1-C2-C3 -58° | 1.37 |
| 3 | H8-N1-C2-C3 176° | 1.49 |

### NCC#CCCF

| conformer | shape | relative energy (kcal/mol) |
| --- | --- | --- |
| 1 | H8-N1-C2-C3 58°; C4-C5-C6-F7 179° | 0.00 |
| 2 | H8-N1-C2-C3 57°; C4-C5-C6-F7 65° | 0.68 |
| 3 | H8-N1-C2-C3 -59°; C4-C5-C6-F7 180° | 1.28 |
| 4 | H8-N1-C2-C3 176°; C4-C5-C6-F7 -66° | 2.09 |
| 5 | H8-N1-C2-C3 -59°; C4-C5-C6-F7 -66° | 2.19 |